Reaction enthalpies from bond strengths (calculated, isolated molecules, 298.15 K, bond dissociation enthalpies in kJ/mol, machine-learned potential, ±1.9 kJ/mol)

CSCC(C)CO + O → CC(O)CO + CSC
Broken: C-C in CSCC(C)CO 343.9, O-H in O 496.4
Formed: C-O in CC(O)CO 407.5, C-H in CSC 391.1
ΔH = 840.3 - 798.6 = 41.7 kJ/mol